**Conformers, computed (isolated molecules, atoms numbered as in the SMILES, hydrogens last, from a machine-learned potential, ±0.004 eV)**

N#C[C@H]1C[C@@H]1Cc1ccccc1:

conformer	shape	energy above the lowest (eV)
1	C4-C5-C6-C7 -36°; C5-C6-C7-C8 87°	0.000
2	C4-C5-C6-C7 87°; C5-C6-C7-C8 -90°	0.027
3	C4-C5-C6-C7 -153°; C5-C6-C7-C8 -80°	0.029

N#C[C@H]1C[C@@H]1OC(F)(F)F:

conformer	shape	energy above the lowest (eV)
1	C4-C5-O6-C7 -156°; C5-O6-C7-F8 64°	0.000
2	C4-C5-O6-C7 86°; C5-O6-C7-F8 -64°	0.015

N#CC[C@H]1C[C@H]1C(=O)O:

conformer	shape	energy above the lowest (eV)
1	C2-C3-C4-C5 -152°; C5-C6-C7-O8 23°; C6-C7-O9-H16 -179°	0.000
2	C2-C3-C4-C5 87°; C5-C6-C7-O8 24°; C6-C7-O9-H16 180°	0.015
3	C2-C3-C4-C5 -151°; C5-C6-C7-O8 -149°; C6-C7-O9-H16 180°	0.107